# Isomers of C5H8S, calculated (isolated molecules, 298.15 K, ±0.3 kcal/mol)

{"isomer": "S[C@H]1[C@H]2CC[C@@H]12", "delta_h_relative_to_the_lowest_isomer_listed_kcal_per_mol": 32.9}
{"isomer": "C1C[C@@H]2SC[C@H]12", "delta_h_relative_to_the_lowest_isomer_listed_kcal_per_mol": 24.9}
{"isomer": "C1C[C@@H]2S[C@@H]2C1", "delta_h_relative_to_the_lowest_isomer_listed_kcal_per_mol": 0.0}